Conformers of C1CC[C@H]2NCN[C@@H]3COCC[C@]23OC1 (computed, gas phase, atoms numbered as in the SMILES, hydrogens last, from a machine-learned potential, ±0.1 kcal/mol)

conformer: shape | energy above the lowest (kcal/mol)
- 1: C3 on C4 axial; C9 on C8 equatorial; C12 on C13 axial; O14 on C13 equatorial; N7 on C8 axial; O14 on C13 axial; C4 on C13 equatorial | 0.00
- 2: differs in other angles | 1.05
- 3: differs in other angles | 4.59